# Calculated geometry (gas phase, Å, at the energy minimum)

## C[P@@](CBr)[C@@H]1NCCC[C@H]1C#N, C8H14BrN2P

Rotational constants (GHz): 0.824, 0.403, 0.328

26
C[P@@](CBr)[C@@H]1NCCC[C@H]1C#N
N 2.33 1.01 -2.32
C -0.87 -2.43 -1.04
H 1.58 -1.29 -0.32
H -0.13 2.41 3.15
C 0.03 -1.48 -1.82
H -0.58 -0.81 -2.43
H -0.26 -3.17 -0.52
P 0.93 1.02 1.47
H 1.82 3.23 1.38
H -1.09 0.95 2.80
H -2.30 -2.32 0.59
C 1.58 2.49 0.61
H -2.38 -0.97 -0.54
C -1.69 -1.65 -0.02
H -0.30 -1.45 1.45
H 0.68 -2.03 -2.50
H 0.85 2.93 -0.07
C -0.01 0.10 0.16
N -0.87 -0.84 0.87
H -1.52 -2.97 -1.72
C 0.89 -0.63 -0.87
H 2.49 2.25 0.07
Br -1.75 2.82 1.31
C -0.50 1.75 2.37
C 1.71 0.29 -1.66
H -0.65 0.80 -0.38

## N#C[C@@H]1C[C@H]1C(F)F, C5H5F2N

Rotational constants (GHz): 5.373, 1.064, 1.032

13
N#C[C@@H]1C[C@H]1C(F)F
C -0.64 2.03 -0.73
C -0.26 0.36 1.15
C -0.73 0.68 -0.25
F 1.53 -2.15 0.38
N -0.56 3.12 -1.11
H 0.12 1.19 1.73
F -0.59 -2.12 -0.14
H -1.57 0.11 -0.62
H 0.86 -1.70 -1.43
C 0.61 -1.52 -0.39
C 0.56 -0.07 -0.02
H -0.82 -0.39 1.68
H 1.48 0.46 -0.22

## C[S@@](=O)C(=O)CC(=O)CCO, C6H10O4S

Rotational constants (GHz): 1.466, 0.738, 0.633

21
C[S@@](=O)C(=O)CC(=O)CCO
H -2.18 1.64 0.81
O -0.99 -0.49 -1.27
H 1.03 -1.66 -1.83
H 2.78 -2.03 -1.63
H -0.79 3.48 -0.08
C -0.83 -0.65 1.09
H 1.05 1.64 0.88
O 1.84 0.13 0.16
O 0.39 2.32 1.07
H 1.55 -3.20 -1.06
H -1.76 -1.01 1.52
C 0.07 -1.82 0.83
C -1.14 0.08 -0.21
H -2.22 1.72 -0.98
H -0.36 0.05 1.79
C -0.41 2.47 -0.08
S 1.81 -1.35 0.39
O -0.21 -2.98 0.91
C 1.79 -2.15 -1.22
C -1.60 1.50 -0.11
H 0.19 2.32 -0.99

## COC(=O)/C=C\C(=O)CN, C6H9NO3

Rotational constants (GHz): 2.437, 0.798, 0.675

19
COC(=O)/C=C\C(=O)CN
C 0.58 1.33 -0.94
O 1.16 1.96 1.22
H 0.04 1.83 2.96
C -0.06 0.56 -1.84
H 1.18 2.17 -1.24
O -2.15 -0.47 -1.62
C -0.30 -1.90 -1.09
H 0.02 0.80 -2.89
C 0.45 1.07 0.51
C 1.08 1.78 2.64
H 0.60 -1.70 -0.52
H -2.06 -2.87 -0.83
O -0.20 0.18 1.00
H 0.02 -2.38 -2.02
N -1.17 -2.80 -0.35
H 1.65 2.59 3.07
H 1.50 0.82 2.92
H -1.38 -2.37 0.54
C -0.95 -0.59 -1.49

## C[S@@](=O)CC(=O)SCOC(F)(F)F, C5H7F3O3S2

Rotational constants (GHz): 1.659, 0.242, 0.232

20
C[S@@](=O)CC(=O)SCOC(F)(F)F
F 4.02 -2.07 1.11
C -2.20 2.58 -0.55
H -2.94 2.49 0.24
H -2.38 -1.03 -1.28
O -0.40 0.46 0.83
O -1.32 1.34 -2.71
C 2.87 -1.87 1.76
H -2.33 3.51 -1.09
H 2.65 -1.18 -0.79
C 1.81 -1.00 -0.13
C -0.76 -0.18 -0.13
H -2.87 -0.08 0.16
O 1.80 -1.95 0.94
S 0.32 -1.21 -1.09
F 2.97 -0.68 2.35
F 2.75 -2.79 2.69
S -2.46 1.28 -1.76
H -1.19 2.51 -0.14
C -2.16 -0.15 -0.66
H 1.82 0.01 0.27

## CC(=O)/N=C\Cc1ccccc1, C10H11NO

Rotational constants (GHz): 2.497, 0.483, 0.432

23
CC(=O)/N=C\Cc1ccccc1
C 0.93 -1.34 -3.26
H -2.95 1.76 3.13
C 1.70 -1.99 -2.30
C 1.49 -1.73 -0.95
H 1.80 1.09 1.09
O -2.10 1.67 0.73
H 2.09 -2.24 -0.20
C -1.87 1.84 3.11
H 0.87 -1.20 1.52
N 0.02 1.87 1.58
C -1.38 1.75 1.70
H -1.56 2.79 3.55
H -0.76 -0.63 1.16
C 0.52 -0.82 -0.55
H -1.00 0.54 -1.21
H 1.09 -1.55 -4.31
C -0.25 -0.17 -1.52
C -0.04 -0.43 -2.87
H -0.64 0.07 -3.61
H -1.43 1.04 3.71
H 2.46 -2.70 -2.60
C 0.74 0.89 1.21
C 0.29 -0.51 0.91